Geometry (computed, gas phase, Å, at the energy minimum):

NC(=O)CNC(=O)CCO, C5H10N2O3:

Rotational constants (GHz): 2.110, 0.994, 0.827

20
NC(=O)CNC(=O)CCO
H 0.28 -2.22 -1.51
N -0.17 0.11 -3.15
H 0.38 2.07 1.45
C -0.52 0.23 2.15
H -1.35 0.74 2.64
H 0.15 0.95 -3.60
C -0.31 -1.35 -1.21
C 0.28 -0.12 -1.89
O -1.85 0.38 0.15
O 1.15 0.56 -1.37
C 0.67 1.18 2.02
O 1.80 0.56 1.43
H -1.03 -0.30 -3.45
H -0.22 -0.63 2.74
C -0.97 -0.18 0.77
H 0.97 1.51 3.01
H -1.34 -1.50 -1.52
H 0.63 -1.40 0.67
H 1.70 0.61 0.47
N -0.26 -1.22 0.23

C[C@@H](Cc1ccc(C(F)(F)F)cc1)N=O, C10H10F3NO:

Rotational constants (GHz): 1.516, 0.260, 0.248

25
C[C@@H](Cc1ccc(C(F)(F)F)cc1)N=O
H 1.93 -0.86 0.54
H 0.06 -1.43 2.05
H 3.02 0.87 -0.85
C -0.69 1.24 0.14
C -0.08 2.22 -0.65
H -1.96 -1.55 -0.25
H -1.41 -3.52 2.05
N -0.23 -2.75 -0.18
H -1.73 1.35 0.42
C 1.25 2.08 -1.00
C 0.03 0.13 0.58
C 1.92 3.15 -1.81
C 1.98 0.97 -0.57
H -2.86 -2.53 1.92
C -2.08 -3.02 1.35
F 2.96 2.68 -2.51
C -1.32 -2.00 0.51
H -1.43 -0.49 2.02
F 2.39 4.13 -1.03
F 1.07 3.72 -2.68
H -0.65 3.07 -0.98
O -0.35 -2.78 -1.38
C -0.66 -0.94 1.39
H -2.54 -3.78 0.71
C 1.37 0.01 0.21

C1CC(CO[SiH2]C2CCC2)C1, C9H18OSi:

Rotational constants (GHz): 2.153, 0.385, 0.356

29
C1CC(CO[SiH2]C2CCC2)C1
H 0.20 2.17 -1.61
H 2.47 -1.22 -0.50
C 2.06 -1.47 2.89
C -0.01 -0.86 2.82
C 1.22 -0.62 1.89
H -3.18 0.74 -2.28
C 0.97 -1.23 3.96
H -2.30 2.87 -3.25
H 1.53 0.43 1.94
H 0.77 -0.63 -2.63
H -0.59 -1.72 2.50
H 1.21 -0.36 4.57
H -2.13 0.96 -0.86
H 3.07 -1.12 3.10
C -0.16 -0.50 -2.07
H -1.17 0.42 -3.70
C -0.39 2.08 -2.53
C -1.84 2.57 -2.31
O 0.12 -0.25 -0.71
Si 1.14 -1.22 0.14
H -0.68 -0.02 2.99
H 0.71 -2.06 4.61
H 0.63 -2.61 0.14
H 2.10 -2.52 2.59
H 0.17 2.48 -3.37
H -0.73 -1.43 -2.16
C -0.95 0.64 -2.66
C -2.23 1.12 -1.93
H -2.00 3.35 -1.57

C=CC/C(=C/C(F)(F)F)C1CC1, C9H11F3:

Rotational constants (GHz): 1.496, 0.582, 0.478

23
C=CC/C(=C/C(F)(F)F)C1CC1
H 2.72 -0.72 -0.66
H -1.87 0.39 -1.49
C -2.16 -0.47 0.53
C -0.12 0.94 2.69
C 0.53 1.15 1.36
C 1.76 -1.19 -2.46
F 0.69 1.39 3.66
C 1.94 -0.45 -1.37
C -1.80 -0.53 -0.93
H -0.31 -1.63 0.25
H -2.06 -1.42 -1.48
H 1.27 1.93 1.36
C -0.73 -0.64 0.12
H -2.65 -1.31 0.98
H -2.45 0.49 0.93
H 0.98 -0.95 -3.17
H 0.43 0.97 -1.83
C 0.28 0.46 0.24
C 1.10 0.73 -1.00
H 2.38 -2.04 -2.68
H 1.73 1.60 -0.83
F -1.27 1.63 2.82
F -0.40 -0.33 2.96